Bonds broken and formed, computed (gas phase, 298.15 K, bond dissociation enthalpies in kJ/mol, machine-learned potential, ±2 kJ/mol)

O=[N+]([O-])C=CB(O)O + N -> N[N+](=O)[O-] + C=CB(O)O: ΔH 72.8 kJ/mol
  broken: N-C in O=[N+]([O-])C=CB(O)O 291.4, N-H in N 448.6
  formed: N-N in N[N+](=O)[O-] 215.4, C-H in C=CB(O)O 451.8